Calculated conformers (gas phase, atoms numbered as in the SMILES, hydrogens last, ±0.4 kJ/mol)

**C=Cc1cccc(/C=C/[N+](=O)[O-])c1**

conformer,shape,energy above the lowest (kJ/mol)
1,C1-C2-C3-C4 179°; C6-C7-C8-C9 -4°; C8-C9-N10-O11 1°,0.00
2,C1-C2-C3-C4 0°; C6-C7-C8-C9 -175°; C8-C9-N10-O11 179°,0.05
3,C1-C2-C3-C4 3°; C6-C7-C8-C9 -5°; C8-C9-N10-O11 180°,0.33
4,C1-C2-C3-C4 174°; C6-C7-C8-C9 -172°; C8-C9-N10-O11 180°,0.69

**C=Cc1cccc(/C=C/c2ccc(F)cc2)c1**

conformer,shape,energy above the lowest (kJ/mol)
1,C1-C2-C3-C4 0°; C6-C7-C8-C9 -180°; C8-C9-C10-C11 180°,0.00
2,C1-C2-C3-C4 166°; C6-C7-C8-C9 -16°; C8-C9-C10-C11 163°,0.27
3,C1-C2-C3-C4 0°; C6-C7-C8-C9 1°; C8-C9-C10-C11 180°,0.30
4,C1-C2-C3-C4 -164°; C6-C7-C8-C9 -162°; C8-C9-C10-C11 -165°,0.59